## Conformers of CC(=O)O[C@@H]1C(=O)N[C@H]1C(C)(C)C (computed, gas phase, atoms numbered as in the SMILES, hydrogens last, ±0.004 eV)

conformer  shape                                                    energy above the lowest (eV)
1          C1-C2-O4-C5 178°; C2-O4-C5-C6 -156°; N8-C9-C10-C11 178°  0.000
2          C1-C2-O4-C5 -174°; C2-O4-C5-C6 44°; N8-C9-C10-C11 173°   0.028
3          C1-C2-O4-C5 -177°; C2-O4-C5-C6 44°; N8-C9-C10-C11 -69°   0.029